Computed conformers (gas phase, atoms numbered as in the SMILES, hydrogens last, machine-learned potential, ±0.4 kJ/mol)

COC(CCO)(OC)c1ccc(N)cc1:

| conformer | shape | relative energy (kJ/mol) |
| --- | --- | --- |
| 1 | C1-O2-C3-C4 180°; O2-C3-C4-C5 -177°; C3-C4-C5-O6 -65°; C4-C5-O6-H23 53°; O2-C3-O7-C8 -55°; hydrogen bond O6-H···O7 2.09 Å | 0.0 |
| 2 | C1-O2-C3-C4 55°; O2-C3-C4-C5 177°; C3-C4-C5-O6 68°; C4-C5-O6-H23 -36°; O2-C3-O7-C8 -53°; hydrogen bond O6-H···O7 1.94 Å | 2.6 |
| 3 | C1-O2-C3-C4 -57°; O2-C3-C4-C5 95°; C3-C4-C5-O6 74°; C4-C5-O6-H23 -60°; O2-C3-O7-C8 57°; hydrogen bond O6-H···O7 2.00 Å | 9.7 |
| 4 | C1-O2-C3-C4 55°; O2-C3-C4-C5 175°; C3-C4-C5-O6 176°; C4-C5-O6-H23 178°; O2-C3-O7-C8 -51° | 13.8 |
| 5 | C1-O2-C3-C4 -163°; O2-C3-C4-C5 -53°; C3-C4-C5-O6 76°; C4-C5-O6-H23 -51°; O2-C3-O7-C8 -54°; hydrogen bond O6-H···O2 2.00 Å | 20.3 |

COC(CCO)(OC)c1ccccc1:

| conformer | shape | relative energy (kJ/mol) |
| --- | --- | --- |
| 1 | C1-O2-C3-C4 56°; O2-C3-C4-C5 178°; C3-C4-C5-O6 67°; C4-C5-O6-H22 -37°; O2-C3-O7-C8 -53°; hydrogen bond O6-H···O7 1.94 Å | 0.0 |
| 2 | C1-O2-C3-C4 179°; O2-C3-C4-C5 177°; C3-C4-C5-O6 177°; C4-C5-O6-H22 63°; O2-C3-O7-C8 -59° | 7.0 |
| 3 | C1-O2-C3-C4 -177°; O2-C3-C4-C5 57°; C3-C4-C5-O6 -77°; C4-C5-O6-H22 51°; O2-C3-O7-C8 -165°; hydrogen bond O6-H···O2 2.00 Å | 12.7 |
| 4 | C1-O2-C3-C4 180°; O2-C3-C4-C5 -177°; C3-C4-C5-O6 -85°; C4-C5-O6-H22 164°; O2-C3-O7-C8 59° | 12.9 |

COC(CCO)OC:

| conformer | shape | relative energy (kJ/mol) |
| --- | --- | --- |
| 1 | C1-O2-C3-C4 172°; O2-C3-C4-C5 -62°; C3-C4-C5-O6 74°; C4-C5-O6-H17 -45°; O2-C3-O7-C8 -64°; hydrogen bond O6-H···O2 1.99 Å | 0.0 |
| 2 | C1-O2-C3-C4 -66°; O2-C3-C4-C5 -60°; C3-C4-C5-O6 68°; C4-C5-O6-H17 -55°; O2-C3-O7-C8 63°; hydrogen bond O6-H···O2 2.08 Å | 0.8 |
| 3 | C1-O2-C3-C4 173°; O2-C3-C4-C5 60°; C3-C4-C5-O6 69°; C4-C5-O6-H17 -54°; O2-C3-O7-C8 161°; hydrogen bond O6-H···O7 2.05 Å | 5.1 |
| 4 | C1-O2-C3-C4 174°; O2-C3-C4-C5 -61°; C3-C4-C5-O6 74°; C4-C5-O6-H17 -45°; O2-C3-O7-C8 154°; hydrogen bond O6-H···O2 2.00 Å | 5.6 |
| 5 | C1-O2-C3-C4 131°; O2-C3-C4-C5 -56°; C3-C4-C5-O6 75°; C4-C5-O6-H17 -39°; O2-C3-O7-C8 63°; hydrogen bond O6-H···O2 2.00 Å | 9.3 |

COC(CCc1ccccc1)(OC)C(F)F:

| conformer | shape | relative energy (kJ/mol) |
| --- | --- | --- |
| 1 | C1-O2-C3-C4 179°; O2-C3-C4-C5 -65°; C3-C4-C5-C6 175°; C4-C5-C6-C7 85°; O2-C3-O12-C13 -64° | 0.0 |
| 2 | C1-O2-C3-C4 -58°; O2-C3-C4-C5 -54°; C3-C4-C5-C6 173°; C4-C5-C6-C7 83°; O2-C3-O12-C13 53° | 2.9 |
| 3 | C1-O2-C3-C4 -61°; O2-C3-C4-C5 -56°; C3-C4-C5-C6 72°; C4-C5-C6-C7 80°; O2-C3-O12-C13 55° | 4.3 |
| 4 | C1-O2-C3-C4 -180°; O2-C3-C4-C5 165°; C3-C4-C5-C6 71°; C4-C5-C6-C7 59°; O2-C3-O12-C13 -55° | 4.4 |
| 5 | C1-O2-C3-C4 -176°; O2-C3-C4-C5 -65°; C3-C4-C5-C6 175°; C4-C5-C6-C7 -92°; O2-C3-O12-C13 -64° | 5.4 |

COC(CCc1ccccc1)(OC)SC:

| conformer | shape | relative energy (kJ/mol) |
| --- | --- | --- |
| 1 | C1-O2-C3-C4 177°; O2-C3-C4-C5 -177°; C3-C4-C5-C6 175°; C4-C5-C6-C7 -93°; O2-C3-O12-C13 61° | 0.0 |
| 2 | C1-O2-C3-C4 -59°; O2-C3-C4-C5 -62°; C3-C4-C5-C6 74°; C4-C5-C6-C7 80°; O2-C3-O12-C13 53° | 0.7 |
| 3 | C1-O2-C3-C4 177°; O2-C3-C4-C5 -178°; C3-C4-C5-C6 -99°; C4-C5-C6-C7 115°; O2-C3-O12-C13 62° | 2.6 |
| 4 | C1-O2-C3-C4 177°; O2-C3-C4-C5 -65°; C3-C4-C5-C6 178°; C4-C5-C6-C7 88°; O2-C3-O12-C13 -60° | 7.0 |
| 5 | C1-O2-C3-C4 -56°; O2-C3-C4-C5 -173°; C3-C4-C5-C6 -177°; C4-C5-C6-C7 -84°; O2-C3-O12-C13 56° | 7.1 |

COC(CCc1ccccc1)(OC)c1cccs1:

| conformer | shape | relative energy (kJ/mol) |
| --- | --- | --- |
| 1 | C1-O2-C3-C4 179°; O2-C3-C4-C5 -179°; C3-C4-C5-C6 178°; C4-C5-C6-C7 -94°; O2-C3-O12-C13 61° | 0.0 |
| 2 | C1-O2-C3-C4 62°; O2-C3-C4-C5 59°; C3-C4-C5-C6 -79°; C4-C5-C6-C7 -75°; O2-C3-O12-C13 -59° | 0.3 |
| 3 | C1-O2-C3-C4 -178°; O2-C3-C4-C5 -176°; C3-C4-C5-C6 -87°; C4-C5-C6-C7 111°; O2-C3-O12-C13 60° | 2.5 |
| 4 | C1-O2-C3-C4 173°; O2-C3-C4-C5 63°; C3-C4-C5-C6 -178°; C4-C5-C6-C7 -85°; O2-C3-O12-C13 63° | 4.6 |